**Computed isomers (isolated molecules, 298.15 K)**

C7H12Si (±0.008 eV):

isomer: ΔH relative to the lowest isomer listed (eV)
C=CCC(=C)/C=C\[SiH3]: 0.160
C=CCC(=C)/C=C/[SiH3]: 0.000

C7H13N (±0.016 eV):

C=C(/C=C/CN)CC: 0.322
C[C@H]1N[C@@H]1C1CCC1: 1.038
C=CC[C@H]1N[C@@H]1CC: 0.884
C=CCC[C@H](N)C=C: 0.544
C=C(C)[C@H]1N[C@H]1CC: 0.726
C=C(N)/C=C/C(C)C: 0.000